Geometry and vibrations, computed (isolated molecules, Å, at the energy minimum):

**CC(=O)N/C=C\[C@@H]1C[C@H]1P(C)C, C9H16NOP**

Frequencies (harmonic, cm-1): 23, 39, 51, 69, 82, 114, 137, 166, 197, 216, 232, 269, 273, 315, 324, 381, 428, 513, 564, 609, 638, 653, 691, 725, 730, 750, 811, 827, 866, 893, 925, 948, 966, 979, 988, 1002, 1010, 1058, 1063, 1075, 1119, 1141, 1160, 1223, 1250, 1268, 1287, 1311, 1328, 1375, 1402, 1427, 1469, 1470, 1478, 1479, 1484, 1491, 1497, 1523, 1717, 1765, 3012, 3027, 3056, 3098, 3114, 3116, 3116, 3123, 3129, 3133, 3138, 3162, 3180, 3231, 3233, 3643
Zero-point energy: 621 kJ/mol
Entropy at 298.15 K (vibrations below 60 cm^-1 counted as 60): 512.8 J/(mol K)
Rotational constants (GHz): 1.158, 0.479, 0.364

28
CC(=O)N/C=C\[C@@H]1C[C@H]1P(C)C C9H16NOP
H -0.486 -0.710 0.798
C -1.428 -3.078 0.765
H 0.830 1.851 1.639
H 2.729 -1.711 -0.671
C 0.498 1.318 -0.480
H -0.347 -2.966 0.824
H -1.868 2.625 1.612
C 1.853 -1.135 -0.375
O -3.333 -1.850 1.526
H 3.177 0.112 -2.816
H 0.993 -1.499 -0.942
C -2.170 -1.832 1.175
C 2.266 0.621 -2.504
C -1.335 1.731 1.319
P 2.175 0.653 -0.671
C -1.993 0.571 1.410
H 1.407 0.114 -2.945
H 2.304 1.643 -2.880
C 0.071 1.882 0.864
H -1.698 -3.320 -0.262
H -3.019 0.510 1.739
H -1.751 -3.897 1.400
H -0.292 0.856 -1.065
H 1.695 -1.311 0.690
N -1.443 -0.669 1.100
C 0.365 2.808 -0.274
H 1.277 3.388 -0.234
H -0.477 3.295 -0.743

**CC(=O)N/C=C/[C@@H]1C[C@@H]1[Si](C)(C)C, C10H19NOSi**

Frequencies (harmonic, cm-1): 17, 23, 28, 49, 93, 100, 130, 150, 152, 168, 172, 192, 197, 216, 227, 244, 296, 323, 352, 427, 489, 513, 559, 592, 628, 643, 664, 674, 698, 700, 765, 772, 802, 839, 858, 863, 869, 878, 918, 964, 989, 998, 1012, 1051, 1058, 1082, 1126, 1138, 1207, 1224, 1255, 1284, 1286, 1293, 1309, 1318, 1329, 1407, 1410, 1457, 1460, 1462, 1469, 1471, 1478, 1480, 1495, 1499, 1536, 1728, 1763, 3024, 3025, 3028, 3058, 3104, 3106, 3108, 3109, 3110, 3114, 3124, 3125, 3139, 3142, 3144, 3147, 3224, 3228, 3648
Zero-point energy: 712 kJ/mol
Entropy at 298.15 K (vibrations below 60 cm^-1 counted as 60): 560.8 J/(mol K)
Rotational constants (GHz): 1.183, 0.327, 0.305

32
CC(=O)N/C=C/[C@@H]1C[C@@H]1[Si](C)(C)C C10H19NOSi
H -1.604 1.196 3.804
H 0.247 -0.816 -4.934
H 2.085 0.152 -0.792
H -0.119 -2.530 -5.210
C -0.403 -1.641 -4.652
H -0.309 -1.733 1.501
H -1.401 0.316 -0.378
H 0.880 2.397 -0.205
C 0.614 -1.442 1.983
C -1.108 1.991 3.245
H 1.276 3.159 1.335
C 0.883 0.045 2.127
H 0.099 -2.194 -0.672
H -1.847 2.770 3.046
C 1.672 -0.808 1.140
C 0.697 -1.389 -1.071
C 0.462 2.738 0.743
H -0.338 2.420 3.888
H 0.929 -2.096 2.781
H -1.430 -1.397 -4.915
C -0.352 -1.966 -3.180
H -0.243 3.543 0.527
H 1.058 -0.499 -2.911
C -1.754 0.640 0.600
H -2.238 -0.211 1.082
O -1.034 -2.839 -2.683
Si -0.377 1.336 1.654
N 0.521 -1.207 -2.444
H 1.453 0.302 3.015
H 2.691 -1.005 1.451
H -2.517 1.406 0.446
C 1.506 -0.638 -0.322

**CC(=O)N/C=C\[C@@H]1C[C@H]1c1ccc([N+](=O)[O-])cc1, C13H14N2O3**

Frequencies (harmonic, cm-1): 22, 24, 48, 52, 54, 67, 76, 131, 142, 144, 208, 251, 274, 300, 348, 384, 420, 428, 453, 509, 523, 531, 566, 606, 622, 636, 644, 686, 706, 733, 764, 783, 815, 848, 864, 869, 908, 949, 975, 982, 985, 995, 998, 1014, 1033, 1058, 1071, 1084, 1109, 1123, 1135, 1141, 1167, 1202, 1214, 1247, 1251, 1279, 1320, 1340, 1351, 1385, 1391, 1405, 1430, 1456, 1476, 1495, 1502, 1522, 1541, 1583, 1649, 1652, 1705, 1772, 3052, 3116, 3126, 3142, 3166, 3167, 3182, 3188, 3193, 3232, 3233, 3235, 3236, 3629
Zero-point energy: 666 kJ/mol
Entropy at 298.15 K (vibrations below 60 cm^-1 counted as 60): 563.1 J/(mol K)
Rotational constants (GHz): 0.647, 0.217, 0.174

32
CC(=O)N/C=C\[C@@H]1C[C@H]1c1ccc([N+](=O)[O-])cc1 C13H14N2O3
C -1.208 2.492 -0.634
C 0.180 -1.535 -3.242
H 1.215 1.389 2.173
C -0.621 -0.548 1.514
C -0.196 3.325 -0.187
C 0.535 1.687 1.388
C 0.680 2.943 0.818
H -0.260 -0.640 -2.805
C 0.474 -3.208 0.097
C -0.204 -0.900 2.919
C 0.588 -2.834 1.377
C -1.336 1.237 -0.055
H 1.192 -1.297 -3.567
H -1.473 -1.096 1.134
H -2.124 0.574 -0.390
H 0.357 -1.316 -0.728
H 1.453 3.624 1.139
O -0.842 4.968 -1.665
H 0.463 -4.239 -0.223
O 0.867 5.357 -0.393
O 0.221 -3.845 -2.600
H -0.394 -1.846 -4.108
H 1.550 -0.881 1.611
C 0.613 -1.405 1.776
H -0.825 -1.612 3.441
H 0.205 -0.110 3.531
H 0.684 -3.599 2.135
N -0.046 4.650 -0.794
H -1.873 2.829 -1.414
C 0.242 -2.680 -2.263
C -0.472 0.814 0.960
N 0.356 -2.297 -0.946